## Conformers (computed, isolated molecules, atoms numbered as in the SMILES, hydrogens last, from a machine-learned potential, ±0.4 kJ/mol)

### CSc1cc2c([N+](=O)[O-])c(NO)nc(C#C[N+](=O)[O-])c2nn1

{"conformer": "1", "shape": "C1-S2-C3-C4 -179°; C5-C6-N7-O8 0°; C6-C10-N11-O12 180°; C10-N11-O12-H28 0°; hydrogen bond N11-H···O9 1.85 Å; hydrogen bond O12-H···N13 1.94 Å", "relative_energy_kj_per_mol": 0.0}
{"conformer": "2", "shape": "C1-S2-C3-C4 179°; C5-C6-N7-O8 -134°; C6-C10-N11-O12 36°; C10-N11-O12-H28 -102°; hydrogen bond O12-H···O8 2.12 Å", "relative_energy_kj_per_mol": 11.8}
{"conformer": "3", "shape": "C1-S2-C3-C4 180°; C5-C6-N7-O8 -44°; C6-C10-N11-O12 -36°; C10-N11-O12-H28 103°; hydrogen bond O12-H···O9 2.13 Å", "relative_energy_kj_per_mol": 11.9}

### CSc1cc2c(c(NC(=O)Nc3ccnnc3)c1)NC2

{"conformer": "1", "shape": "C1-S2-C3-C4 179°; C6-C7-N8-C9 -51°; C7-N8-C9-O10 -162°; N8-C9-N11-C12 179°; C9-N11-C12-C13 5°", "relative_energy_kj_per_mol": 0.0}
{"conformer": "2", "shape": "C1-S2-C3-C4 5°; C6-C7-N8-C9 -53°; C7-N8-C9-O10 -161°; N8-C9-N11-C12 180°; C9-N11-C12-C13 5°", "relative_energy_kj_per_mol": 0.6}
{"conformer": "3", "shape": "C1-S2-C3-C4 -94°; C6-C7-N8-C9 52°; C7-N8-C9-O10 162°; N8-C9-N11-C12 -179°; C9-N11-C12-C13 -6°", "relative_energy_kj_per_mol": 2.0}
{"conformer": "4", "shape": "C1-S2-C3-C4 -83°; C6-C7-N8-C9 -37°; C7-N8-C9-O10 1°; N8-C9-N11-C12 178°; C9-N11-C12-C13 -8°; hydrogen bond N19-H···O10 2.25 Å", "relative_energy_kj_per_mol": 9.0}
{"conformer": "5", "shape": "C1-S2-C3-C4 -33°; C6-C7-N8-C9 36°; C7-N8-C9-O10 0°; N8-C9-N11-C12 -178°; C9-N11-C12-C13 6°; hydrogen bond N19-H···O10 2.27 Å", "relative_energy_kj_per_mol": 10.7}